# Computed bond lengths and angles (gas phase, atoms numbered as in the SMILES, hydrogens last)

## C[C@@H]1N[C@H]2CN[C@@H](S(=O)(=O)N[C@@H]3CCNC3)C[C@@H]2[C@@H]1B(O)O

bond     length (Å)
C1-C2    1.520
C2-N3    1.486
N3-C4    1.459
C4-C5    1.508
C5-N6    1.468
N6-C7    1.441
C7-S8    1.825
S8=O9    1.433
S8=O10   1.431
S8-N11   1.634
N11-C12  1.470
C12-C13  1.530
C13-C14  1.553
C14-N15  1.469
N15-C16  1.458
C7-C17   1.531
C17-C18  1.520
C18-C19  1.537
C19-B20  1.577
B20-O21  1.371
B20-O22  1.369
C19-C2   1.584
C18-C4   1.521
C16-C12  1.532

angle      value (degrees)
C1-C2-N3   109.8
C1-C2-C19  114.3
N3-C2-C19  107.3
C2-N3-C4   105.1
N3-C4-C5   115.6
N3-C4-C18  104.2
C5-C4-C18  110.4
C4-C5-N6   107.0
C5-N6-C7   116.7
N6-C7-S8   111.3
N6-C7-C17  112.6
S8-C7-C17  113.2
C7-S8-O9   105.0
C7-S8-O10  110.5

## C[P@@](CCCO)[C@@H]1CC[C@@H](S(=O)(=O)Nc2ccco2)NC1

bond     length (Å)
C1-P2    1.834
P2-C3    1.849
C3-C4    1.530
C4-C5    1.521
C5-O6    1.418
P2-C7    1.858
C7-C8    1.529
C8-C9    1.530
C9-C10   1.524
C10-S11  1.787
S11=O12  1.423
S11=O13  1.428
S11-N14  1.653
N14-C15  1.398
C15:C16  1.358
C16:C17  1.431
C17:C18  1.356
C18:O19  1.358
C10-N20  1.452
N20-C21  1.465
C21-C7   1.534
O19:C15  1.355

angle        value (degrees)
C1-P2-C3     98.3
C1-P2-C7     100.2
C3-P2-C7     104.4
P2-C3-C4     116.6
C3-C4-C5     114.7
C4-C5-O6     113.5
P2-C7-C8     116.6
P2-C7-C21    111.4
C8-C7-C21    110.2
C7-C8-C9     110.9
C8-C9-C10    108.4
C9-C10-S11   110.7
C9-C10-N20   114.5
S11-C10-N20  107.6

## O=C(c1cccnc1)c1cccnc1

bond     length (Å)
O1=C2    1.217
C2-C3    1.490
C3:C4    1.394
C4:C5    1.383
C5:C6    1.393
C6:N7    1.334
N7:C8    1.335
C2-C9    1.490
C9:C10   1.394
C10:C11  1.383
C11:C12  1.393
C12:N13  1.334
N13:C14  1.335
C8:C3    1.394
C14:C9   1.394

angle       value (degrees)
O1-C2-C3    119.9
O1-C2-C9    120.0
C3-C2-C9    120.1
C2-C3-C4    118.8
C2-C3-C8    122.9
C4-C3-C8    118.2
C3-C4-C5    118.6
C4-C5-C6    118.5
C5-C6-N7    123.8
C6-N7-C8    117.1
N7-C8-C3    123.7
C2-C9-C10   118.7
C2-C9-C14   122.9
C10-C9-C14  118.2

## C[Si](C)(C)c1cnc(O)cn1

bond     length (Å)
C1-Si2   1.864
Si2-C3   1.863
Si2-C4   1.868
Si2-C5   1.881
C5:C6    1.388
C6:N7    1.344
N7:C8    1.314
C8-O9    1.345
C8:C10   1.404
C10:N11  1.319
N11:C5   1.360

angle       value (degrees)
C1-Si2-C3   110.3
C1-Si2-C4   110.7
C1-Si2-C5   108.0
C3-Si2-C4   110.9
C3-Si2-C5   108.2
C4-Si2-C5   108.5
Si2-C5-C6   124.8
Si2-C5-N11  115.9
C6-C5-N11   119.3
C5-C6-N7    123.4
C6-N7-C8    115.8
N7-C8-O9    118.8
N7-C8-C10   122.7
O9-C8-C10   118.5

## NC(=O)c1nc(Cl)co1

bond    length (Å)
N1-C2   1.350
C2=O3   1.211
C2-C4   1.491
C4:N5   1.298
N5:C6   1.375
C6-Cl7  1.700
C6:C8   1.354
C8:O9   1.361
O9:C4   1.342

angle      value (degrees)
N1-C2-O3   125.7
N1-C2-C4   112.4
O3-C2-C4   121.8
C2-C4-N5   126.9
C2-C4-O9   118.3
N5-C4-O9   114.9
C4-N5-C6   103.6
N5-C6-Cl7  122.3
N5-C6-C8   109.7
Cl7-C6-C8  128.0
C6-C8-O9   107.4
C8-O9-C4   104.5